Enthalpies of isomers (calculated, isolated molecules, 298.15 K):

C6H10N2O (±0.8 kJ/mol):

isomer,ΔH relative to the lowest isomer listed (kJ/mol)
NC/N=C\C=C\[C@H]1CO1,14.4
NC/N=C\C=C/[C@H]1CO1,23.4
NC/N=C/C=C\[C@H]1CO1,9.0
NC/N=C/C=C/[C@H]1CO1,0.0

C6H11FSi (±0.8 kJ/mol):

isomer,ΔH relative to the lowest isomer listed (kJ/mol)
FC/C(=C\[SiH3])C1CC1,0.3
FC/C(=C/[SiH3])C1CC1,0.0

C16H17ClF2N2O (±1.3 kJ/mol):

isomer,ΔH relative to the lowest isomer listed (kJ/mol)
OCc1cncc2cc(N[C@H]3CC[C@H](C(F)(F)Cl)C3)ccc12,1.5
OCc1cncc2cc(N[C@H]3CC[C@@H](C(F)(F)Cl)C3)ccc12,0.0

C8H9NOS2 (±2 kJ/mol):

isomer,ΔH relative to the lowest isomer listed (kJ/mol)
S=C(CS)OCc1ccncc1,112.8
O=C(CS)Nc1cccc(S)c1,0.0
C[S@](=O)/N=C/C=C/c1cccs1,185.4
O=C(NCS)c1cccc(S)c1,3.3

C14H13NO (±3 kJ/mol):

isomer,ΔH relative to the lowest isomer listed (kJ/mol)
CC(=O)[C@H](c1ccccc1)c1ccncc1,61.3
O=C(NCc1ccccc1)c1ccccc1,0.0

C9H8O2S (±0.9 kJ/mol):

isomer,ΔH relative to the lowest isomer listed (kJ/mol)
C=C/C=C(\C(=O)O)c1cccs1,7.4
C=C/C=C(/C(=O)O)c1cccs1,0.0

C8H8FN (±1.9 kJ/mol):

isomer,ΔH relative to the lowest isomer listed (kJ/mol)
Fc1ccc(C2CC2)nc1,19.1
C=Cc1ncccc1CF,0.0

C5H8ClNO2S (±0.8 kJ/mol):

isomer,ΔH relative to the lowest isomer listed (kJ/mol)
O=[N+]([O-])[C@H]1CC[C@H](Cl)CS1,2.7
O=[N+]([O-])[C@H]1CC[C@@H](Cl)CS1,0.0